Bond strengths of CC(C)(C)c1cnc(CN)nc1 (calculated, gas phase, 298.15 K, machine-learned potential, ±0.5 kcal/mol)

| bond | radicals formed | bond dissociation enthalpy (kcal/mol) |
| --- | --- | --- |
| C-H | CC(C)(C)c1[c]nc(CN)nc1 + [H] | 104.6 |
| C-H | [CH2]C(C)(C)c1cnc(CN)nc1 + [H] | 102.5 |
| C-C | C[C](C)C + NCc1nc[c]cn1 | 100.8 |
| N-H | CC(C)(C)c1cnc(C[NH])nc1 + [H] | 99.7 |
| C-C | CC(C)(C)c1cn[c]nc1 + [CH2]N | 94.9 |
| C-H | CC(C)(C)c1cnc([CH]N)nc1 + [H] | 76.6 |
| C-C | [CH3] + C[C](C)c1cnc(CN)nc1 | 76.4 |
| C-N | [CH2]c1ncc(C(C)(C)C)cn1 + [NH2] | 76.0 |